# Calculated conformers (gas phase, atoms numbered as in the SMILES, hydrogens last, from a machine-learned potential, ±0.1 kcal/mol)

## CN[C@H]1Nc2c(C(C)=O)[nH]c(N(C)CS(C)(=O)=O)c2[C@@H]1C

conformer	shape	ΔE (kcal/mol)
1	C1-N2-C3-N4 -54°; C5-C6-C7-C8 0°; N10-C11-N12-C13 166°; C11-N12-C14-S15 -68°; N12-C14-S15-C16 72°	0.00
2	C1-N2-C3-N4 169°; C5-C6-C7-C8 -1°; N10-C11-N12-C13 11°; C11-N12-C14-S15 -79°; N12-C14-S15-C16 -174°	1.47
3	C1-N2-C3-N4 170°; C5-C6-C7-C8 0°; N10-C11-N12-C13 175°; C11-N12-C14-S15 -99°; N12-C14-S15-C16 -54°; hydrogen bond N10-H···O18 2.06 Å	1.66
4	C1-N2-C3-N4 170°; C5-C6-C7-C8 1°; N10-C11-N12-C13 170°; C11-N12-C14-S15 104°; N12-C14-S15-C16 -179°; hydrogen bond N10-H···O18 2.15 Å	1.76
5	C1-N2-C3-N4 62°; C5-C6-C7-C8 0°; N10-C11-N12-C13 -11°; C11-N12-C14-S15 -64°; N12-C14-S15-C16 -37°	3.47

## SCNc1cccc(Br)c1

conformer	shape	ΔE (kcal/mol)
1	H11-S1-C2-N3 65°; S1-C2-N3-C4 -67°; C2-N3-C4-C5 157°	0.00
2	H11-S1-C2-N3 63°; S1-C2-N3-C4 -67°; C2-N3-C4-C5 -26°	0.14
3	H11-S1-C2-N3 75°; S1-C2-N3-C4 64°; C2-N3-C4-C5 18°	1.08
4	H11-S1-C2-N3 67°; S1-C2-N3-C4 171°; C2-N3-C4-C5 -165°	1.62
5	H11-S1-C2-N3 -67°; S1-C2-N3-C4 -172°; C2-N3-C4-C5 -18°	1.75

## O=C/C=C/c1c(O)ncc2c1CC[C@](NO)(NC(=O)C/C=N/O)C2

conformer	shape	ΔE (kcal/mol)
1	O1-C2-C3-C4 178°; C3-C4-C5-C6 -14°; C5-C6-O7-H28 -178°; C13-C14-N15-O16 -178°; C14-N15-O16-H35 58°; hydrogen bond N15-H···O19 2.24 Å	0.00
2	O1-C2-C3-C4 -180°; C3-C4-C5-C6 -4°; C5-C6-O7-H28 -179°; C13-C14-N15-O16 174°; C14-N15-O16-H35 133°; hydrogen bond N17-H···N22 1.99 Å	1.78
3	O1-C2-C3-C4 179°; C3-C4-C5-C6 -133°; C5-C6-O7-H28 -179°; C13-C14-N15-O16 -67°; C14-N15-O16-H35 131°; hydrogen bond N15-H···O19 2.21 Å	1.89
4	O1-C2-C3-C4 -7°; C3-C4-C5-C6 152°; C5-C6-O7-H28 179°; C13-C14-N15-O16 -39°; C14-N15-O16-H35 -125°	2.63

## O=C/C=C\c1c(O)ncc2c1CC[C@](NO)(NC(=O)C/C=N\O)C2

conformer	shape	ΔE (kcal/mol)
1	O1-C2-C3-C4 -166°; C3-C4-C5-C6 -125°; C5-C6-O7-H28 -180°; C13-C14-N15-O16 52°; C14-N15-O16-H35 126°; hydrogen bond N17-H···O23 2.10 Å; hydrogen bond O23-H···O1 1.98 Å	0.00
2	O1-C2-C3-C4 -173°; C3-C4-C5-C6 -131°; C5-C6-O7-H28 -179°; C13-C14-N15-O16 -170°; C14-N15-O16-H35 -131°; hydrogen bond N15-H···O19 2.22 Å	2.80
3	O1-C2-C3-C4 175°; C3-C4-C5-C6 -53°; C5-C6-O7-H28 -179°; C13-C14-N15-O16 174°; C14-N15-O16-H35 135°; hydrogen bond N17-H···O23 2.12 Å	3.51
4	O1-C2-C3-C4 15°; C3-C4-C5-C6 114°; C5-C6-O7-H28 -180°; C13-C14-N15-O16 -49°; C14-N15-O16-H35 -139°	5.23
5	O1-C2-C3-C4 -13°; C3-C4-C5-C6 -55°; C5-C6-O7-H28 179°; C13-C14-N15-O16 -70°; C14-N15-O16-H35 123°; hydrogen bond N17-H···O23 2.07 Å	5.30

## NC/N=C/Cc1ccccc1

conformer	shape	ΔE (kcal/mol)
1	H12-N1-C2-N3 56°; N1-C2-N3-C4 122°; N3-C4-C5-C6 114°; C4-C5-C6-C7 110°	0.00
2	H12-N1-C2-N3 172°; N1-C2-N3-C4 123°; N3-C4-C5-C6 -113°; C4-C5-C6-C7 73°	2.46

## NC/N=C\Cc1ccccc1

conformer	shape	ΔE (kcal/mol)
1	H12-N1-C2-N3 58°; N1-C2-N3-C4 -180°; N3-C4-C5-C6 -179°; C4-C5-C6-C7 -94°	0.00
2	H12-N1-C2-N3 56°; N1-C2-N3-C4 173°; N3-C4-C5-C6 -131°; C4-C5-C6-C7 -102°	0.36
3	H12-N1-C2-N3 -55°; N1-C2-N3-C4 -106°; N3-C4-C5-C6 87°; C4-C5-C6-C7 75°	0.69